# Conformers, computed (isolated molecules, atoms numbered as in the SMILES, hydrogens last, ±0.1 kcal/mol)

## O=C(CF)/N=C\c1ccc(C(F)(F)F)cc1

| conformer | shape | ΔE (kcal/mol) |
| --- | --- | --- |
| 1 | O1-C2-C3-F4 164°; O1-C2-N5-C6 -101°; N5-C6-C7-C8 -156°; C9-C10-C11-F12 107° | 0.00 |
| 2 | O1-C2-C3-F4 163°; O1-C2-N5-C6 -101°; N5-C6-C7-C8 25°; C9-C10-C11-F12 100° | 0.01 |
| 3 | O1-C2-C3-F4 155°; O1-C2-N5-C6 -80°; N5-C6-C7-C8 -23°; C9-C10-C11-F12 16° | 0.72 |

## CO[C@@H]1[C@@H](/N=C/c2nnon2)[C@H]1OCCC(C)=O

| conformer | shape | ΔE (kcal/mol) |
| --- | --- | --- |
| 1 | C1-O2-C3-C4 154°; C3-C4-N5-C6 -155°; N5-C6-C7-N8 161°; C4-C12-O13-C14 -83°; C12-O13-C14-C15 158° | 0.00 |
| 2 | C1-O2-C3-C4 152°; C3-C4-N5-C6 -142°; N5-C6-C7-N8 7°; C4-C12-O13-C14 -93°; C12-O13-C14-C15 86° | 0.25 |
| 3 | C1-O2-C3-C4 -82°; C3-C4-N5-C6 -146°; N5-C6-C7-N8 3°; C4-C12-O13-C14 -73°; C12-O13-C14-C15 -133° | 0.92 |
| 4 | C1-O2-C3-C4 -81°; C3-C4-N5-C6 110°; N5-C6-C7-N8 -2°; C4-C12-O13-C14 151°; C12-O13-C14-C15 173° | 3.23 |
| 5 | C1-O2-C3-C4 152°; C3-C4-N5-C6 118°; N5-C6-C7-N8 -3°; C4-C12-O13-C14 153°; C12-O13-C14-C15 179° | 3.46 |

## NC[C@@]12CCNC[C@@]1(S)CCOC2

| conformer | shape | ΔE (kcal/mol) |
| --- | --- | --- |
| 1 | H14-N1-C2-C3 -160°; N1-C2-C3-C4 66°; C7-C8-S9-H25 -33°; C2 on C3 axial; C13 on C3 equatorial; S9 on C8 axial; C10 on C8 equatorial; C2 on C3 axial; C4 on C3 equatorial; C7 on C8 equatorial; S9 on C8 axial | 0.00 |
| 2 | H14-N1-C2-C3 -160°; N1-C2-C3-C4 67°; C7-C8-S9-H25 72°; C2 on C3 axial; C13 on C3 equatorial; S9 on C8 axial; C10 on C8 equatorial; C2 on C3 axial; C4 on C3 equatorial; C7 on C8 equatorial; S9 on C8 axial | 1.04 |
| 3 | H14-N1-C2-C3 65°; N1-C2-C3-C4 62°; C7-C8-S9-H25 70°; C2 on C3 axial; C13 on C3 equatorial; S9 on C8 axial; C10 on C8 equatorial; C2 on C3 axial; C4 on C3 equatorial; C7 on C8 equatorial; S9 on C8 axial | 1.82 |
| 4 | H14-N1-C2-C3 -36°; N1-C2-C3-C4 175°; C7-C8-S9-H25 -31°; C2 on C3 axial; C13 on C3 equatorial; S9 on C8 axial; C10 on C8 equatorial; C2 on C3 axial; C4 on C3 equatorial; C7 on C8 equatorial; S9 on C8 axial; hydrogen bond N1-H···O12 2.15 Å | 3.85 |
| 5 | H14-N1-C2-C3 -178°; N1-C2-C3-C4 -173°; C7-C8-S9-H25 148°; C2 on C3 axial; C13 on C3 equatorial; S9 on C8 axial; C10 on C8 equatorial; C2 on C3 axial; C4 on C3 equatorial; C7 on C8 equatorial; S9 on C8 axial; hydrogen bond N1-H···O12 2.18 Å | 3.87 |